**Calculated reaction energies (isolated molecules, 298.15 K, ±0.02 eV)**

reaction: type, ΔH (eV), Gibbs energy of reaction (eV)
O=COCCl + hydrogen peroxide (OO) = O=C(O)OCCl + water (O): oxidation of the C(=O)-H group with hydrogen peroxide, -3.589, -3.520